**Bond strengths (computed, gas phase, 298.15 K, some bonds left out, machine-learned potential, ±2 kJ/mol)**

CN(C)C1CCC(=O)C(N)C1:

bond: radicals formed, bond dissociation enthalpy (kJ/mol)
C-H: CN(C)C1CCC(=O)[C](N)C1 + hydrogen atom ([H]), 316.4
C-N: methyl radical ([CH3]) + C[N]C1CCC(=O)C(N)C1, 324.8
C-N: C[N]C + NC1C[CH]CCC1=O, 327.9
C-N: CN(C)C1C[CH]C(=O)CC1 + amino radical ([NH2]), 335.3
C-H: [CH2]N(C)C1CCC(=O)C(N)C1 + hydrogen atom ([H]), 387.8
C-H: CN(C)[C]1CCC(=O)C(N)C1 + hydrogen atom ([H]), 388.0
C-H: CN(C)C1C[CH]C(=O)C(N)C1 + hydrogen atom ([H]), 389.0
C-H: CN(C)C1[CH]CC(=O)C(N)C1 + hydrogen atom ([H]), 416.3
C-H: CN(C)C1[CH]C(N)C(=O)CC1 + hydrogen atom ([H]), 418.8
N-H: CN(C)C1CCC(=O)C([NH])C1 + hydrogen atom ([H]), 425.8

COCOS(=O)(=O)OC:

O-S: COC[O] + CO[S](=O)=O, 341.7
C-O: methyl radical ([CH3]) + COS(=O)(=O)OC[O], 344.4
O-S: COCO[S](=O)=O + methoxy radical (C[O]), 349.6
C-O: COCOS([O])(=O)=O + methyl radical ([CH3]), 365.3
C-O: [CH2]OC + COS([O])(=O)=O, 375.9
C-O: methoxy radical (C[O]) + [CH2]OS(=O)(=O)OC, 380.7
C-H: [CH2]OCOS(=O)(=O)OC + hydrogen atom ([H]), 414.4
C-H: CO[CH]OS(=O)(=O)OC + hydrogen atom ([H]), 416.9
C-H: [CH2]OS(=O)(=O)OCOC + hydrogen atom ([H]), 424.5

CC(C)(C)c1cnccc1F:

C-C: methyl radical ([CH3]) + C[C](C)c1cnccc1F, 358.0
C-C: tert-butyl radical (C[C](C)C) + Fc1[c]cncc1, 422.8
C-H: [CH2]C(C)(C)c1cnccc1F + hydrogen atom ([H]), 429.0
C-H: CC(C)(C)c1[c]nccc1F + hydrogen atom ([H]), 443.5
C-H: CC(C)(C)c1cn[c]cc1F + hydrogen atom ([H]), 451.2
C-H: CC(C)(C)c1cnc[c]c1F + hydrogen atom ([H]), 482.3
C-F: CC(C)(C)c1[c]ccnc1 + fluorine atom ([F]), 520.9

CC(=O)NC1CN([N+](=O)[O-])CCO1:

N-N: CC(=O)NC1C[N]CCO1 + O=[N+][O-], 195.6
C-C: methyl radical ([CH3]) + O=[C]NC1CN([N+](=O)[O-])CCO1, 372.2
C-H: CC(=O)NC1[CH]N([N+](=O)[O-])CCO1 + hydrogen atom ([H]), 391.8
C-H: CC(=O)NC1CN([N+](=O)[O-])[CH]CO1 + hydrogen atom ([H]), 395.7
C-H: CC(=O)N[C]1CN([N+](=O)[O-])CCO1 + hydrogen atom ([H]), 397.0
C-N: acetyl radical (C[C]=O) + [NH]C1CN([N+](=O)[O-])CCO1, 397.8
C-N: CC([NH])=O + O=[N+]([O-])N1C[CH]OCC1, 401.6
C-H: CC(=O)NC1CN([N+](=O)[O-])C[CH]O1 + hydrogen atom ([H]), 410.9
C-H: [CH2]C(=O)NC1CN([N+](=O)[O-])CCO1 + hydrogen atom ([H]), 412.3
N-H: CC(=O)[N]C1CN([N+](=O)[O-])CCO1 + hydrogen atom ([H]), 460.2

NCCc1ccccc1:

C-C: [CH2]N + benzyl radical ([CH2]c1ccccc1), 296.9
C-N: amino radical ([NH2]) + [CH2]Cc1ccccc1, 363.1
C-H: NC[CH]c1ccccc1 + hydrogen atom ([H]), 373.6
C-H: N[CH]Cc1ccccc1 + hydrogen atom ([H]), 385.1
N-H: [NH]CCc1ccccc1 + hydrogen atom ([H]), 419.8
C-C: [CH2]CN + phenyl radical ([c]1ccccc1), 433.9
C-H: NCCc1[c]cccc1 + hydrogen atom ([H]), 470.3
C-H: NCCc1c[c]ccc1 + hydrogen atom ([H]), 470.4
C-H: NCCc1cc[c]cc1 + hydrogen atom ([H]), 472.2

O=C(O)C1CCC(S(=O)(=O)c2ccnnc2)N1:

C-S: O=C(O)C1CC[CH]N1 + O=[S](=O)c1ccnnc1, 288.1
C-S: O=C(O)C1CCC([S](=O)=O)N1 + [c]1ccnnc1, 314.3
C-H: O=C(O)[C]1CCC(S(=O)(=O)c2ccnnc2)N1 + hydrogen atom ([H]), 335.9
C-C: O=[C]O + O=S(=O)(c1ccnnc1)C1CC[CH]N1, 364.7
C-H: O=C(O)C1CC[C](S(=O)(=O)c2ccnnc2)N1 + hydrogen atom ([H]), 372.4
N-H: O=C(O)C1CCC(S(=O)(=O)c2ccnnc2)[N]1 + hydrogen atom ([H]), 410.1
C-H: O=C(O)C1C[CH]C(S(=O)(=O)c2ccnnc2)N1 + hydrogen atom ([H]), 413.6
C-H: O=C(O)C1[CH]CC(S(=O)(=O)c2ccnnc2)N1 + hydrogen atom ([H]), 414.1
C-H: O=C(O)C1CCC(S(=O)(=O)c2c[c]nnc2)N1 + hydrogen atom ([H]), 457.3
C-O: O=[C]C1CCC(S(=O)(=O)c2ccnnc2)N1 + hydroxyl radical ([OH]), 459.5
C-H: O=C(O)C1CCC(S(=O)(=O)c2[c]nncc2)N1 + hydrogen atom ([H]), 460.2
C-H: O=C(O)C1CCC(S(=O)(=O)c2[c]cnnc2)N1 + hydrogen atom ([H]), 473.0

N=C(CCF)B(O)O:

C-C: [CH2]C(=N)B(O)O + [CH2]F, 338.4
C-C: N=[C]B(O)O + [CH2]CF, 360.3
N-H: [N]=C(CCF)B(O)O + hydrogen atom ([H]), 372.6
C-H: N=C([CH]CF)B(O)O + hydrogen atom ([H]), 377.4
C-H: N=C(C[CH]F)B(O)O + hydrogen atom ([H]), 419.3
C-B: N=[C]CCF + O[B]O, 423.2
C-F: [CH2]CC(=N)B(O)O + fluorine atom ([F]), 472.7
O-H: N=C(CCF)B([O])O + hydrogen atom ([H]), 478.8
B-O: N=C([B]O)CCF + hydroxyl radical ([OH]), 638.9